Geometry and vibrations, calculated (isolated molecules, Å, at the energy minimum):

**C#C[C@H]1CCC[C@@H](Br)N1, C7H10BrN**

Harmonic vibrations (cm^-1): 94, 117, 132, 231, 252, 273, 310, 400, 445, 502, 520, 540, 648, 670, 728, 780, 866, 876, 909, 954, 958, 1041, 1074, 1116, 1139, 1158, 1163, 1208, 1248, 1291, 1320, 1329, 1364, 1375, 1385, 1393, 1475, 1490, 1492, 1502, 2180, 3019, 3026, 3039, 3042, 3077, 3090, 3096, 3106, 3464, 3495
Zero-point energy: 99.2 kcal/mol
Entropy at 298.15 K (vibrations below 60 cm^-1 counted as 60): 395.7 J/(mol K)
Rotational constants (GHz): 2.054, 0.609, 0.486

19
C#C[C@H]1CCC[C@@H](Br)N1 C7H10BrN
C -3.558 -0.294 -0.045
C -2.380 -0.275 0.205
C -0.938 -0.264 0.450
C -0.189 -1.069 -0.619
C 1.313 -0.994 -0.375
C 1.778 0.460 -0.295
C 0.955 1.179 0.758
Br 1.487 3.051 0.852
N -0.474 1.128 0.551
H -4.600 -0.306 -0.247
H -0.750 -0.724 1.425
H -0.434 -0.651 -1.598
H -0.538 -2.102 -0.608
H 1.553 -1.502 0.564
H 1.854 -1.516 -1.164
H 1.631 0.958 -1.256
H 2.837 0.521 -0.047
H 1.168 0.776 1.749
H -0.714 1.626 -0.300

**C#C[C@H]1CCC[C@H](C#C)N1, C9H11N**

Harmonic vibrations (cm^-1): 83, 112, 140, 164, 253, 266, 339, 378, 412, 488, 500, 525, 576, 642, 644, 658, 666, 686, 793, 806, 859, 885, 919, 967, 978, 1069, 1081, 1092, 1126, 1148, 1200, 1230, 1294, 1310, 1345, 1357, 1365, 1374, 1395, 1399, 1478, 1489, 1490, 1501, 2156, 2178, 2959, 3037, 3049, 3050, 3069, 3090, 3104, 3107, 3459, 3464, 3527
Zero-point energy: 111.1 kcal/mol
Entropy at 298.15 K (vibrations below 60 cm^-1 counted as 60): 397.3 J/(mol K)
Rotational constants (GHz): 2.123, 1.010, 0.832

21
C#C[C@H]1CCC[C@H](C#C)N1 C9H11N
C 2.215 1.868 -1.218
C 1.788 1.212 -0.300
C 1.251 0.378 0.795
C 0.094 1.081 1.508
C -1.125 1.177 0.600
C -1.509 -0.200 0.070
C -0.308 -0.851 -0.616
C -0.626 -2.191 -1.107
C -0.891 -3.294 -1.515
N 0.795 -0.939 0.346
H 2.599 2.450 -2.019
H 2.056 0.209 1.510
H -0.148 0.491 2.392
H 0.416 2.070 1.833
H -0.900 1.840 -0.239
H -1.962 1.618 1.142
H -2.333 -0.131 -0.640
H -1.822 -0.850 0.889
H -0.031 -0.231 -1.482
H -1.125 -4.265 -1.872
H 1.565 -1.441 -0.078

**C#C[C@H]1CCC[C@@H](NC(C)=O)N1, C9H14N2O**

Harmonic vibrations (cm^-1): 23, 48, 72, 90, 119, 136, 221, 248, 297, 326, 359, 394, 451, 480, 497, 531, 546, 566, 621, 645, 667, 672, 818, 847, 871, 920, 938, 960, 992, 1004, 1049, 1060, 1079, 1121, 1147, 1153, 1175, 1206, 1238, 1262, 1294, 1333, 1347, 1356, 1366, 1385, 1390, 1406, 1419, 1478, 1479, 1489, 1490, 1496, 1502, 1545, 1747, 2179, 2942, 3009, 3030, 3040, 3051, 3056, 3091, 3102, 3107, 3135, 3158, 3464, 3509, 3633
Zero-point energy: 139.9 kcal/mol
Entropy at 298.15 K (vibrations below 60 cm^-1 counted as 60): 463.4 J/(mol K)
Rotational constants (GHz): 1.841, 0.482, 0.413

26
C#C[C@H]1CCC[C@@H](NC(C)=O)N1 C9H14N2O
C 3.625 -2.476 0.615
C 2.705 -1.891 0.101
C 1.590 -1.183 -0.528
C 0.586 -2.148 -1.154
C -0.562 -1.366 -1.777
C -1.194 -0.440 -0.745
C -0.141 0.461 -0.118
N -0.681 1.277 0.944
C -1.230 2.500 0.712
C -1.876 3.156 1.907
O -1.209 3.030 -0.385
N 0.909 -0.357 0.475
H 4.433 -2.994 1.069
H 2.002 -0.559 -1.337
H 1.096 -2.761 -1.897
H 0.216 -2.809 -0.368
H -1.309 -2.047 -2.185
H -0.183 -0.772 -2.613
H -1.653 -1.029 0.053
H -1.964 0.187 -1.194
H 0.235 1.153 -0.879
H -0.832 0.824 1.829
H -1.637 4.215 1.891
H -1.558 2.721 2.853
H -2.956 3.054 1.816
H 1.589 0.253 0.914